Relaxed molecules: calculated positions (pm); atoms in the order of the SMILES, hydrogens last

CC(C)/C=C/C=C/C1CC1:

26
CC(C)/C=C/C=C/C1CC1
C 183.9 -129.5 294.3
C 45.8 -67.6 272.9
C 14.0 31.1 385.1
C 38.6 -0.1 139.4
C -44.8 -34.2 40.4
C -49.2 32.6 -88.4
C -132.2 -2.5 -187.6
C -138.0 59.8 -321.5
C -22.9 138.5 -376.7
C -54.1 2.8 -433.5
H 207.0 -202.0 216.3
H 260.9 -52.2 292.4
H 189.2 -179.8 390.9
H -28.8 -147.5 274.4
H 19.9 -17.8 482.4
H 85.7 113.4 384.6
H -85.7 73.2 373.5
H 107.5 82.6 123.7
H -113.9 -116.8 55.3
H 19.3 115.6 -102.7
H -201.2 -84.7 -170.4
H -236.4 93.2 -351.7
H -45.6 225.2 -436.9
H 66.0 147.5 -316.2
H 12.7 -77.9 -407.7
H -97.8 -2.8 -532.0

N#Cc1ccc(C[C@H](CO)C(F)F)cc1:

26
N#Cc1ccc(C[C@H](CO)C(F)F)cc1
N 355.7 -144.7 -432.4
C 275.2 -107.5 -357.9
C 175.9 -61.8 -265.2
C 74.5 -148.1 -223.4
C -20.9 -103.6 -133.0
C -17.1 26.8 -83.5
C -118.2 73.9 17.2
C -62.4 71.9 160.2
C -19.1 -67.1 203.4
O -131.7 -153.3 190.3
C -165.4 126.8 256.2
F -197.7 254.4 221.8
F -113.8 132.1 382.1
C 84.6 112.2 -126.6
C 180.7 69.0 -216.7
H 71.3 -249.1 -261.7
H -99.1 -170.5 -99.7
H -206.6 10.3 12.9
H -149.0 175.7 -6.6
H 24.6 137.8 166.7
H 15.8 -64.2 306.7
H 62.8 -100.9 139.7
H -109.9 -238.1 229.3
H -257.1 68.3 259.9
H 88.2 213.9 -89.5
H 259.1 135.5 -249.8